# Computed vibrations of FC(F)(F)Oc1cccc(/C=C\Br)c1, C9H6BrF3O (isolated molecules, harmonic)

Harmonic vibrations (cm^-1): 13, 27, 57, 79, 121, 177, 220, 230, 342, 351, 403, 435, 469, 475, 526, 571, 604, 627, 640, 687, 706, 713, 732, 786, 809, 896, 909, 916, 948, 992, 1001, 1019, 1108, 1178, 1186, 1214, 1226, 1253, 1271, 1300, 1329, 1361, 1364, 1482, 1527, 1635, 1651, 1666, 3147, 3186, 3203, 3219, 3228, 3260
Zero-point energy: 83.6 kcal/mol
Entropy at 298.15 K (vibrations below 60 cm^-1 counted as 60): 472.6 J/(mol K)
Rotational constants (GHz): 0.638, 0.373, 0.252